# Electron affinities of radicals (calculated, gas phase, 298.15 K, ±0.02 eV)

| radical | anion | electron affinity (eV) |
| --- | --- | --- |
| COc1cccc(C(=O)[CH]O)c1 | COc1cccc(C(=O)[CH-]O)c1 | 1.777 |
| [CH2]C(=O)NC(C)OC(C)=O | [CH2-]C(=O)NC(C)OC(C)=O | 1.832 |
| [CH2]C(=O)OC(C)NC(C)=O | [CH2-]C(=O)OC(C)NC(C)=O | 2.245 |
| COc1cccc(C(=O)C[O])c1 | COc1cccc(C(=O)C[O-])c1 | 2.572 |
| CN(C[CH]C(=O)n1cc(CC(O)OC(F)(F)F)cn1)CB(O)O | CN(C[CH-]C(=O)n1cc(CC(O)OC(F)(F)F)cn1)CB(O)O | 2.998 |
| CC(=O)[N]C(C)OC(C)=O | CC(=O)[N-]C(C)OC(C)=O | 3.029 |
| O=C(O)[CH]C(=O)OC[N+](=O)[O-] | O=C(O)[CH-]C(=O)OC[N+](=O)[O-] | 3.685 |
| CN(CCC(=O)n1cc(CC(O)OC(F)(F)F)cn1)CB([O])O | CN(CCC(=O)n1cc(CC(O)OC(F)(F)F)cn1)CB([O-])O | 3.698 |
| [NH]C(=O)c1cc(C=O)n[nH]1 | [NH-]C(=O)c1cc(C=O)n[nH]1 | 3.729 |
| NC(=O)C1=CC(C=O)=N[N]1 | NC(=O)c1cc(C=O)n[n-]1 | 4.167 |
| [O]C(=O)CC(=O)OC[N+](=O)[O-] | O=C([O-])CC(=O)OC[N+](=O)[O-] | 4.219 |